# Bond dissociation enthalpy by substituent, computed (isolated molecules, 298.15 K, from a machine-learned potential, ±0.6 kcal/mol)

| substituent | molecule | product | bond dissociation enthalpy (kcal/mol) |
| --- | --- | --- | --- |
| methoxycarbonyl | COC(=O)c1ccc2ccc([N+](=O)[O-])cc2n1 | COC(=O)c1ccc2c[c]c([N+](=O)[O-])cc2n1 + [H] | 115.8 |
| aminomethyl | NCc1ccc2ccc([N+](=O)[O-])cc2n1 | NCc1ccc2c[c]c([N+](=O)[O-])cc2n1 + [H] | 115.9 |
| ethynyl | C#Cc1ccc2ccc([N+](=O)[O-])cc2n1 | C#Cc1ccc2c[c]c([N+](=O)[O-])cc2n1 + [H] | 115.9 |
| amino | Nc1ccc2ccc([N+](=O)[O-])cc2n1 | Nc1ccc2c[c]c([N+](=O)[O-])cc2n1 + [H] | 116.0 |
| chloro | O=[N+]([O-])c1ccc2ccc(Cl)nc2c1 | O=[N+]([O-])c1[c]cc2ccc(Cl)nc2c1 + [H] | 116.0 |
| cyano | N#Cc1ccc2ccc([N+](=O)[O-])cc2n1 | N#Cc1ccc2c[c]c([N+](=O)[O-])cc2n1 + [H] | 116.1 |
| hydroxy | O=[N+]([O-])c1ccc2ccc(O)nc2c1 | O=[N+]([O-])c1[c]cc2ccc(O)nc2c1 + [H] | 116.1 |
| fluoro | O=[N+]([O-])c1ccc2ccc(F)nc2c1 | O=[N+]([O-])c1[c]cc2ccc(F)nc2c1 + [H] | 116.1 |

| substituent | molecule | product | bond dissociation enthalpy (kcal/mol) |
| --- | --- | --- | --- |
| phenyl | CC(C)C(N)C(=O)OCc1ccccc1 | CC(C)C(N)C(=O)O[CH]c1ccccc1 + [H] | 87.1 |
| cyano | CC(C)C(N)C(=O)OCC#N | CC(C)C(N)C(=O)O[CH]C#N + [H] | 90.7 |
| acetyl | CC(=O)COC(=O)C(N)C(C)C | CC(=O)[CH]OC(=O)C(N)C(C)C + [H] | 91.4 |
| methylthio | CSCOC(=O)C(N)C(C)C | CS[CH]OC(=O)C(N)C(C)C + [H] | 94.7 |
| aminomethyl | CC(C)C(N)C(=O)OCCN | CC(C)C(N)C(=O)O[CH]CN + [H] | 98.3 |
| isopropyl | CC(C)COC(=O)C(N)C(C)C | CC(C)[CH]OC(=O)C(N)C(C)C + [H] | 98.4 |
| methoxy | COCOC(=O)C(N)C(C)C | CO[CH]OC(=O)C(N)C(C)C + [H] | 98.6 |
| hydroxymethyl | CC(C)C(N)C(=O)OCCO | CC(C)C(N)C(=O)O[CH]CO + [H] | 99.4 |